# Bond lengths and angles, calculated (isolated molecules, atoms numbered as in the SMILES, hydrogens last)

## C/N=C(\CC(F)(F)F)c1ccc(OC)cc1

bond	length (Å)
C1-N2	1.444
N2=C3	1.276
C3-C4	1.520
C4-C5	1.508
C5-F6	1.337
C5-F7	1.340
C5-F8	1.337
C3-C9	1.487
C9:C10	1.400
C10:C11	1.385
C11:C12	1.393
C12-O13	1.357
O13-C14	1.415
C12:C15	1.395
C15:C16	1.388
C16:C9	1.395

angle	value (degrees)
C1-N2-C3	122.9
N2-C3-C4	124.5
N2-C3-C9	117.7
C4-C3-C9	117.8
C3-C4-C5	113.7
C4-C5-F6	112.1
C4-C5-F7	110.7
C4-C5-F8	112.4
F6-C5-F7	107.1
F6-C5-F8	107.1
F7-C5-F8	107.1
C3-C9-C10	122.9
C3-C9-C16	119.3
C10-C9-C16	117.8

## F/C(=C\Br)C1CC1

bond	length (Å)
F1-C2	1.342
C2=C3	1.329
C3-Br4	1.871
C2-C5	1.469
C5-C6	1.500
C6-C7	1.500
C7-C5	1.509

angle	value (degrees)
F1-C2-C3	120.1
F1-C2-C5	113.2
C3-C2-C5	126.7
C2-C3-Br4	122.9
C2-C5-C6	120.7
C2-C5-C7	118.9
C6-C5-C7	59.8
C5-C6-C7	60.4
C6-C7-C5	59.8